Calculated proton affinity by substituent (gas phase, 298.15 K, ±0.5 kcal/mol)

substituent  molecule            product                  proton affinity (kcal/mol)
ethynyl      C#CCC(O)CC=C        C#CCC([OH2+])CC=C        197.3
methylthio   C=CCC(O)CSC         C=CCC([OH2+])CSC         202.0
benzyl       C=CCC(O)CCc1ccccc1  C=CCC([OH2+])CCc1ccccc1  205.6
ethyl        C=CCC(O)CCC         C=CCC([OH2+])CCC         196.6
isopropyl    C=CCC(O)CC(C)C      C=CCC([OH2+])CC(C)C      197.9